# Bond strengths (calculated, gas phase, 298.15 K, some bonds left out, from a machine-learned potential, ±0.02 eV)

## CC(C)(C)CC(N)CO

| bond | radicals formed | bond dissociation enthalpy (eV) |
| --- | --- | --- |
| C-C | [CH3] + C[C](C)CC(N)CO | 3.702 |
| C-C | C[C](C)C + [CH2]C(N)CO | 3.668 |
| C-C | [CH2]C(C)(C)C + N[CH]CO | 3.574 |
| C-N | CC(C)(C)C[CH]CO + [NH2] | 3.748 |
| C-C | CC(C)(C)C[CH]N + [CH2]O | 3.480 |
| C-O | [CH2]C(N)CC(C)(C)C + [OH] | 4.197 |
| C-H | [CH2]C(C)(C)CC(N)CO + [H] | 4.385 |
| C-H | CC(C)(C)[CH]C(N)CO + [H] | 4.242 |
| C-H | CC(C)(C)C[C](N)CO + [H] | 3.943 |
| N-H | CC(C)(C)CC([NH])CO + [H] | 4.403 |
| C-H | CC(C)(C)CC(N)[CH]O + [H] | 4.063 |
| O-H | CC(C)(C)CC(N)C[O] + [H] | 4.607 |

## O=[N+]([O-])C1(CCCc2cnc(Cl)nc2)CC2CCCCC2CCO1

| bond | radicals formed | bond dissociation enthalpy (eV) |
| --- | --- | --- |
| C-C | O=[N+]([O-])[C]1CC2CCCCC2CCO1 + [CH2]CCc1cnc(Cl)nc1 | 3.757 |
| C-C | [CH2]C1([N+](=O)[O-])CC2CCCCC2CCO1 + [CH2]Cc1cnc(Cl)nc1 | 4.021 |
| C-C | [CH2]CC1([N+](=O)[O-])CC2CCCCC2CCO1 + [CH2]c1cnc(Cl)nc1 | 3.603 |
| C-C | [CH2]CCC1([N+](=O)[O-])CC2CCCCC2CCO1 + Clc1nc[c]cn1 | 4.797 |
| C-Cl | O=[N+]([O-])C1(CCCc2cn[c]nc2)CC2CCCCC2CCO1 + [Cl] | 4.212 |
| C-H | O=[N+]([O-])C1([CH]CCc2cnc(Cl)nc2)CC2CCCCC2CCO1 + [H] | 4.315 |
| C-H | O=[N+]([O-])C1(C[CH]Cc2cnc(Cl)nc2)CC2CCCCC2CCO1 + [H] | 4.305 |
| C-H | O=[N+]([O-])C1(CC[CH]c2cnc(Cl)nc2)CC2CCCCC2CCO1 + [H] | 3.818 |
| C-H | O=[N+]([O-])C1(CCCc2[c]nc(Cl)nc2)CC2CCCCC2CCO1 + [H] | 4.792 |
| C-H | O=[N+]([O-])C1(CCCc2cnc(Cl)nc2)[CH]C2CCCCC2CCO1 + [H] | 4.369 |
| C-H | O=[N+]([O-])C1(CCCc2cnc(Cl)nc2)C[C]2CCCCC2CCO1 + [H] | 4.226 |
| C-H | O=[N+]([O-])C1(CCCc2cnc(Cl)nc2)CC2[CH]CCCC2CCO1 + [H] | 4.429 |
| C-H | O=[N+]([O-])C1(CCCc2cnc(Cl)nc2)CC2C[CH]CCC2CCO1 + [H] | 4.443 |
| C-H | O=[N+]([O-])C1(CCCc2cnc(Cl)nc2)CC2CC[CH]CC2CCO1 + [H] | 4.413 |
| C-H | O=[N+]([O-])C1(CCCc2cnc(Cl)nc2)CC2CCC[CH]C2CCO1 + [H] | 4.444 |
| C-H | O=[N+]([O-])C1(CCCc2cnc(Cl)nc2)CC2CCCC[C]2CCO1 + [H] | 4.352 |
| C-H | O=[N+]([O-])C1(CCCc2cnc(Cl)nc2)CC2CCCCC2[CH]CO1 + [H] | 4.368 |
| C-H | O=[N+]([O-])C1(CCCc2cnc(Cl)nc2)CC2CCCCC2C[CH]O1 + [H] | 4.282 |

## CCc1nc(C(C)(C)C)co1

| bond | radicals formed | bond dissociation enthalpy (eV) |
| --- | --- | --- |
| C-C | [CH3] + [CH2]c1nc(C(C)(C)C)co1 | 3.375 |
| C-C | [CH2]C + CC(C)(C)c1co[c]n1 | 4.841 |
| C-C | CCc1n[c]co1 + C[C](C)C | 4.697 |
| C-C | CCc1nc([C](C)C)co1 + [CH3] | 3.338 |
| C-H | [CH2]Cc1nc(C(C)(C)C)co1 + [H] | 4.439 |
| C-H | C[CH]c1nc(C(C)(C)C)co1 + [H] | 3.759 |
| C-H | [CH2]C(C)(C)c1coc(CC)n1 + [H] | 4.459 |
| C-H | CCc1nc(C(C)(C)C)[c]o1 + [H] | 5.239 |

## CC(C)(C)C1CCC1CN

| bond | radicals formed | bond dissociation enthalpy (eV) |
| --- | --- | --- |
| C-C | [CH3] + C[C](C)C1CCC1CN | 3.737 |
| C-C | C[C](C)C + NCC1[CH]CC1 | 3.788 |
| C-C | CC(C)(C)C1[CH]CC1 + [CH2]N | 3.593 |
| C-N | [CH2]C1CCC1C(C)(C)C + [NH2] | 3.652 |
| C-H | [CH2]C(C)(C)C1CCC1CN + [H] | 4.424 |
| C-H | CC(C)(C)[C]1CCC1CN + [H] | 4.253 |
| C-H | CC(C)(C)C1[CH]CC1CN + [H] | 4.312 |
| C-H | CC(C)(C)C1C[CH]C1CN + [H] | 4.333 |
| C-H | CC(C)(C)C1CC[C]1CN + [H] | 4.278 |
| C-H | CC(C)(C)C1CCC1[CH]N + [H] | 3.949 |
| N-H | CC(C)(C)C1CCC1C[NH] + [H] | 4.321 |